# Computed reaction thermochemistry (isolated molecules, 298.15 K, machine-learned potential, ±0.7 kcal/mol)

reaction	type	heat of reaction (kcal/mol)
ethane, CC + CCc1cnc(N)nc1 ⇌ CC(C)c1cnc(N)nc1 + methane, C	reverse of the exchange of groups with methane	-3.8
CC(C)c1cnc(N)nc1[N+](=O)[O-] + water, O ⇌ CC(C)c1cnc(N)nc1 + nitric acid, O[N+](=O)[O-]	reverse of the nitration of the aromatic ring with nitric acid	27.0
CC(C)(Cl)c1cnc(N)nc1 + hydrogen chloride, Cl ⇌ CC(C)c1cnc(N)nc1 + chlorine, ClCl	reverse of the chlorination of a saturated carbon	31.2
CC(C)c1cnc(N)nc1Cl + hydrogen chloride, Cl ⇌ CC(C)c1cnc(N)nc1 + chlorine, ClCl	reverse of the chlorination of the aromatic ring	31.5